# Computed geometry and vibrations (gas phase, Å, at the energy minimum)

## CC[C@](N)(O)C=O, C4H9NO2

Frequencies (harmonic, cm-1): 81, 100, 215, 240, 288, 312, 338, 386, 429, 447, 547, 632, 784, 827, 853, 924, 991, 1022, 1082, 1088, 1189, 1219, 1285, 1307, 1369, 1375, 1420, 1458, 1490, 1507, 1517, 1669, 1778, 2995, 3041, 3045, 3089, 3117, 3140, 3505, 3591, 3716
Zero-point energy: 3.683 eV
Entropy at 298.15 K (vibrations below 60 cm^-1 counted as 60): 365.7 J/(mol K)
Rotational constants (GHz): 3.058, 2.503, 1.916

16
C4H9NO2
H 2.280 1.193 1.221
H -1.124 1.093 -1.427
C 1.308 1.167 0.732
H 1.717 -0.639 -0.368
C 0.958 -0.253 0.317
H 0.932 -0.920 1.179
H 0.576 1.573 1.433
H -1.414 -1.815 -1.359
O -2.243 0.990 0.266
O -0.387 0.478 -1.543
C -1.499 0.076 0.527
H 1.340 1.821 -0.136
N -0.637 -1.745 -0.715
H -1.595 -0.511 1.453
C -0.381 -0.357 -0.410
H 0.169 -2.151 -1.172

## O/N=C/c1ccccc1OC[C@H]1CS[C@@H]2CCCO[C@H]12, C15H19NO3S

Frequencies (harmonic, cm-1): 17, 26, 45, 58, 82, 97, 121, 126, 164, 189, 221, 226, 245, 273, 286, 333, 346, 362, 400, 405, 443, 482, 485, 505, 524, 556, 561, 611, 619, 649, 663, 727, 749, 758, 766, 834, 855, 867, 874, 886, 886, 920, 929, 942, 960, 975, 988, 991, 997, 1027, 1048, 1066, 1077, 1082, 1085, 1117, 1129, 1138, 1155, 1179, 1191, 1218, 1220, 1241, 1247, 1259, 1278, 1282, 1289, 1298, 1318, 1323, 1331, 1335, 1350, 1354, 1374, 1396, 1402, 1414, 1428, 1444, 1480, 1488, 1491, 1492, 1510, 1523, 1537, 1626, 1650, 1676, 2980, 3013, 3015, 3022, 3050, 3052, 3060, 3070, 3081, 3084, 3102, 3112, 3135, 3158, 3188, 3201, 3213, 3223, 3844
Zero-point energy: 8.815 eV
Entropy at 298.15 K (vibrations below 60 cm^-1 counted as 60): 577.3 J/(mol K)
Rotational constants (GHz): 0.482, 0.176, 0.143

39
C15H19NO3S
C -2.986 -1.675 -1.174
H -0.259 -0.576 1.827
H -3.427 -2.702 -3.021
H 1.041 2.909 4.453
H 0.752 0.778 3.277
C 1.018 1.661 2.718
C 1.545 2.759 0.617
C 0.682 -0.721 1.289
H 1.658 1.703 -1.318
H -1.020 -3.194 -3.554
N 1.970 3.720 -1.518
C 1.197 1.604 1.338
H 0.274 -3.969 0.300
C 0.549 -1.826 0.259
H -2.674 -3.719 -1.788
H 1.656 4.960 3.204
H 0.436 -3.252 1.916
H -3.919 -1.899 -0.656
C -2.674 -2.723 -2.232
C -1.850 -1.540 -0.164
O 2.111 3.390 -2.871
O -0.310 -2.504 -1.805
H 1.455 -0.986 2.016
C 0.033 -3.107 0.914
C 1.707 3.959 1.309
H -1.987 -0.618 0.404
C -1.304 -2.447 -2.816
H 1.977 4.840 0.746
C 1.183 2.872 3.383
S -1.780 -2.930 1.022
H -3.117 -0.703 -1.658
C -0.469 -1.498 -0.822
C 1.527 4.023 2.683
H 1.519 -1.999 -0.209
H -0.298 -0.512 -1.268
H 2.290 4.242 -3.276
H -1.284 -1.460 -3.296
O 1.048 0.467 0.604
C 1.728 2.670 -0.832

## NCc1nc(F)co1, C4H5FN2O

Frequencies (harmonic, cm-1): 46, 166, 175, 255, 359, 411, 484, 637, 639, 696, 729, 757, 913, 922, 991, 1032, 1117, 1155, 1198, 1218, 1304, 1368, 1397, 1417, 1488, 1617, 1674, 1682, 3056, 3096, 3322, 3514, 3590
Zero-point energy: 2.630 eV
Entropy at 298.15 K (vibrations below 60 cm^-1 counted as 60): 353.4 J/(mol K)
Rotational constants (GHz): 4.786, 1.413, 1.104

13
C4H5FN2O
C -1.005 -1.841 0.762
H 1.448 0.032 -1.659
C 0.123 -0.177 -0.029
C -1.684 -0.685 0.890
N 1.156 1.924 -0.841
H 1.007 2.355 0.062
H 0.326 2.129 -1.381
N -0.972 0.372 0.391
F -2.879 -0.497 1.413
C 1.292 0.492 -0.682
H -1.184 -2.867 1.011
O 0.185 -1.512 0.158
H 2.185 0.275 -0.096

## CON1CC[C@H](Cl)CC1=O, C6H10ClNO2

Frequencies (harmonic, cm-1): 65, 77, 117, 154, 197, 236, 319, 339, 351, 414, 474, 504, 562, 580, 662, 714, 760, 890, 915, 950, 995, 1040, 1064, 1118, 1122, 1176, 1179, 1208, 1223, 1238, 1263, 1305, 1335, 1345, 1380, 1391, 1438, 1462, 1463, 1484, 1486, 1520, 1531, 1761, 3036, 3044, 3048, 3050, 3106, 3114, 3117, 3121, 3140, 3156
Zero-point energy: 4.447 eV
Entropy at 298.15 K (vibrations below 60 cm^-1 counted as 60): 411.3 J/(mol K)
Rotational constants (GHz): 2.067, 0.794, 0.704

20
C6H10ClNO2
C 0.177 1.819 -0.407
C 1.318 1.189 -1.181
H 2.481 -0.639 -1.107
H -1.713 1.242 0.449
C -1.619 -1.842 1.712
H 0.560 2.097 0.578
H -1.480 0.696 -1.215
H -0.172 2.723 -0.902
C 1.780 -0.079 -0.494
O 0.828 -2.230 -0.070
H -0.731 -2.445 1.885
H -2.506 -2.467 1.748
Cl 0.781 0.805 -2.854
O -1.602 -1.298 0.396
H 2.143 1.885 -1.302
H 2.289 0.195 0.434
H -1.693 -1.045 2.452
N -0.519 -0.426 0.263
C -0.981 0.852 -0.256
C 0.657 -1.033 -0.130